Conformers (computed, gas phase, atoms numbered as in the SMILES, hydrogens last, ±0.4 kJ/mol):

CC(C)(C)CC(=O)C(=O)CCF

conformer: shape | ΔE (kJ/mol)
1: C1-C2-C5-C6 66°; C2-C5-C6-O7 -89°; C5-C6-C8-O9 20°; C6-C8-C10-C11 154°; C8-C10-C11-F12 -69° | 0.00
2: C1-C2-C5-C6 -59°; C2-C5-C6-O7 -88°; C5-C6-C8-O9 15°; C6-C8-C10-C11 64°; C8-C10-C11-F12 59° | 0.18
3: C1-C2-C5-C6 -67°; C2-C5-C6-O7 84°; C5-C6-C8-O9 -9°; C6-C8-C10-C11 -179°; C8-C10-C11-F12 -180° | 0.72
4: C1-C2-C5-C6 69°; C2-C5-C6-O7 -81°; C5-C6-C8-O9 3°; C6-C8-C10-C11 -166°; C8-C10-C11-F12 71° | 1.55
5: C1-C2-C5-C6 61°; C2-C5-C6-O7 0°; C5-C6-C8-O9 0°; C6-C8-C10-C11 -180°; C8-C10-C11-F12 180° | 2.77

CC(C)(C)CC(=O)C(=O)CCO

1: C1-C2-C5-C6 -55°; C2-C5-C6-O7 -85°; C5-C6-C8-O9 14°; C6-C8-C10-C11 -177°; C8-C10-C11-O12 -64°; hydrogen bond O12-H···O9 2.22 Å | 0.00
2: C1-C2-C5-C6 173°; C2-C5-C6-O7 83°; C5-C6-C8-O9 -8°; C6-C8-C10-C11 -175°; C8-C10-C11-O12 -64°; hydrogen bond O12-H···O9 2.20 Å | 0.75
3: C1-C2-C5-C6 -175°; C2-C5-C6-O7 -90°; C5-C6-C8-O9 28°; C6-C8-C10-C11 -79°; C8-C10-C11-O12 86°; hydrogen bond O12-H···O7 1.91 Å | 6.84
4: C1-C2-C5-C6 61°; C2-C5-C6-O7 -88°; C5-C6-C8-O9 11°; C6-C8-C10-C11 68°; C8-C10-C11-O12 52° | 7.15
5: C1-C2-C5-C6 -177°; C2-C5-C6-O7 -90°; C5-C6-C8-O9 22°; C6-C8-C10-C11 152°; C8-C10-C11-O12 -69° | 8.04

CC(C)(C)CC(=O)C(=O)CO

1: C1-C2-C5-C6 -174°; C2-C5-C6-O7 -84°; C5-C6-C8-O9 9°; C6-C8-C10-O11 179°; C8-C10-O11-H25 3°; hydrogen bond O11-H···O9 2.06 Å | 0.00
2: C1-C2-C5-C6 -179°; C2-C5-C6-O7 -1°; C5-C6-C8-O9 -1°; C6-C8-C10-O11 179°; C8-C10-O11-H25 0°; hydrogen bond O11-H···O9 2.06 Å | 2.02
3: C1-C2-C5-C6 -175°; C2-C5-C6-O7 -91°; C5-C6-C8-O9 27°; C6-C8-C10-O11 40°; C8-C10-O11-H25 -68°; hydrogen bond O11-H···O7 2.17 Å | 5.94

CC(C)(C)CC(=O)C(=O)COc1ccccc1

1: C1-C2-C5-C6 68°; C2-C5-C6-O7 -84°; C5-C6-C8-O9 7°; C6-C8-C10-O11 178°; C8-C10-O11-C12 -76° | 0.00
2: C1-C2-C5-C6 60°; C2-C5-C6-O7 -92°; C5-C6-C8-O9 24°; C6-C8-C10-O11 61°; C8-C10-O11-C12 77° | 1.11
3: C1-C2-C5-C6 -55°; C2-C5-C6-O7 -84°; C5-C6-C8-O9 8°; C6-C8-C10-O11 178°; C8-C10-O11-C12 178° | 2.18
4: C1-C2-C5-C6 -61°; C2-C5-C6-O7 0°; C5-C6-C8-O9 2°; C6-C8-C10-O11 178°; C8-C10-O11-C12 79° | 3.67